Reaction enthalpies from bond strengths (calculated, gas phase, 298.15 K, bond dissociation enthalpies in kJ/mol, machine-learned potential, ±2 kJ/mol)

CCC(O)C(=O)OCCO + ammonia (N) -> NCC(O)C(=O)OCCO + methane (C)
Broken: C-C in CCC(O)C(=O)OCCO 382, N-H in ammonia (N) 449
Formed: C-N in NCC(O)C(=O)OCCO 386, C-H in methane (C) 438
ΔH = 831 - 824 = 7 kJ/mol

N#CC=CCCN + hydrogen sulfide (S) -> NCCC=CS + hydrogen cyanide (C#N)
Broken: C-C in N#CC=CCCN 559, S-H in hydrogen sulfide (S) 380
Formed: C-S in NCCC=CS 367, C-H in hydrogen cyanide (C#N) 528
ΔH = 939 - 895 = 44 kJ/mol